Computed torsional energies of CC(=O)/N=C/[Si](C)(C)C (isolated molecules, the rest relaxed at each angle, atoms numbered as in the SMILES, hydrogens last, from a machine-learned potential, ±0.1 kcal/mol):

C1-C2-N4-C5 angle (degrees),torsional energy (kcal/mol)
0,5.2
30,4.3
60,2.2
90,0.9
120,0.1
150,0.3
180,1.3
210,0.3
240,0.1
270,0.9
300,2.2
330,4.3